Geometry (computed, gas phase, Å, at the energy minimum)

44
C13H24BN3O3
N -2.079 -0.799 1.739
H 2.864 0.322 0.966
H 0.354 -0.303 2.465
C 0.887 -0.288 0.358
C -1.822 1.548 2.314
C 4.100 -0.643 -1.163
C -0.523 1.541 -0.729
H -2.632 -1.636 3.445
H -1.431 2.508 1.983
C -1.886 -0.459 -0.935
N -1.783 -1.241 3.066
H 6.126 -1.003 -3.787
C 0.177 0.294 1.569
H 4.471 0.310 -0.795
H 2.399 -1.290 1.504
H 3.806 -2.952 -2.444
O 4.481 -2.488 -2.938
H -2.905 1.614 2.344
H -0.908 1.334 -2.614
H 2.652 -2.140 -0.860
H -1.453 1.340 3.317
H 0.740 0.151 -1.760
H -1.081 -1.971 3.063
H -1.863 -1.523 1.065
H 0.398 -1.229 0.087
H -2.216 -2.209 -2.343
H 0.605 1.280 1.779
H 1.606 1.364 -0.845
N -2.880 1.625 -0.211
C 0.745 0.693 -0.812
H -4.372 0.176 -0.730
C 2.355 -0.596 0.660
C -2.055 -1.384 -1.694
C -1.352 0.433 1.389
O 5.764 -0.538 -3.030
O -0.859 2.073 -1.999
H -2.843 2.066 -1.121
C 3.065 -1.192 -0.514
H -4.240 0.569 0.982
C -1.710 0.762 -0.111
H -0.369 2.415 -0.097
H -4.947 1.745 -0.133
C -4.176 0.986 -0.019
B 4.791 -1.263 -2.413
SMILES: C#C[C@]1(NC)[C@H](O)C[C@@H](C/C=C/B(O)O)C[C@]1(C)NN

44
C13H24BN3O3
H 1.424 -0.370 -2.916
H -0.808 -0.354 -2.398
O -4.115 -1.063 3.958
O -3.593 -3.296 3.850
H -1.761 1.125 -2.349
H 0.953 0.965 2.746
N 1.809 -0.500 -1.988
H -3.247 -3.995 3.298
N 0.516 1.726 2.236
H 2.042 -0.499 1.978
C 3.211 -0.876 -2.153
H 0.138 2.374 -1.440
H 2.376 -1.336 0.477
H 3.673 -1.083 -1.192
H 3.224 0.179 0.851
H -2.364 -1.568 -0.777
B -3.632 -2.093 3.209
O 0.571 1.628 -3.324
H 3.813 -0.115 -2.657
C 2.629 1.707 -1.318
C -2.569 -0.592 -0.329
H 1.308 2.242 -3.389
H 1.756 2.297 0.823
N 0.910 1.744 0.870
H -0.483 1.577 2.270
C 1.516 0.738 -1.254
C -0.955 0.582 -1.853
H -1.517 1.230 0.102
H 4.310 3.223 -1.475
H -4.154 -0.238 3.476
H -2.826 -2.823 1.183
H -0.366 -0.628 1.316
C -3.061 -0.774 1.071
C 1.154 0.433 0.237
H 0.075 -1.344 -0.225
C -3.141 -1.936 1.731
H 3.241 -1.792 -2.741
C 2.273 -0.349 0.923
C 3.519 2.517 -1.408
C -1.312 0.280 -0.404
H -3.353 0.149 1.573
C -0.129 -0.395 0.276
C 0.302 1.422 -1.944
H -3.355 -0.118 -0.925
SMILES: C#C[C@]1(NC)[C@@H](O)C[C@@H](C/C=C/B(O)O)C[C@]1(C)NN

26
C8H15NOS
N -0.816 2.453 -0.455
H -1.639 -0.127 -1.099
C 0.227 -1.678 0.326
H 0.511 -1.494 2.486
H 1.029 -3.032 1.810
H 0.884 -3.556 -0.516
H -0.935 4.474 0.460
H -1.321 0.204 1.461
C -0.369 0.641 1.143
H -0.814 -1.993 0.461
S -1.072 4.114 -0.828
C 0.982 -1.959 1.623
H 0.280 0.645 2.015
O -0.763 2.911 1.756
C -0.591 0.142 -1.259
C -0.485 1.614 -1.600
C -0.651 2.099 0.847
H 0.263 -2.444 -1.724
H 1.248 0.136 -0.174
H -1.172 1.867 -2.408
H 2.007 -1.588 1.555
H -0.233 -0.423 -2.119
H 1.856 -2.173 -1.012
H 0.527 1.853 -1.942
C 0.210 -0.181 -0.005
C 0.837 -2.506 -0.802
SMILES: CC(C)[C@H]1CCN(S)C(=O)C1